Effects of one substituent, computed (gas phase, 298.15 K, ±2 kJ/mol):

Bond dissociation enthalpy:

substituent: molecule | product | bond dissociation enthalpy (kJ/mol)
H: CC(=O)C(=O)CC(N)=O | CC(=O)C(=O)[CH]C(N)=O + [H] | 377.6
amino: NCC(=O)C(=O)CC(N)=O | NCC(=O)C(=O)[CH]C(N)=O + [H] | 379.0
2-hydroxyethyl: NC(=O)CC(=O)C(=O)CCCO | NC(=O)[CH]C(=O)C(=O)CCCO + [H] | 393.3
difluoromethyl: NC(=O)CC(=O)C(=O)CC(F)F | NC(=O)[CH]C(=O)C(=O)CC(F)F + [H] | 396.9
4-methoxyphenyl: COc1ccc(CC(=O)C(=O)CC(N)=O)cc1 | COc1ccc(CC(=O)C(=O)[CH]C(N)=O)cc1 + [H] | 397.7

Proton affinity:

substituent: molecule | product | proton affinity (kJ/mol)
chloro: C=CCCNC(=O)C(N)Cl | C=CCCNC(=O)C([NH3+])Cl | 891.4
H: C=CCCNC(=O)CN | C=CCCNC(=O)C[NH3+] | 935.2
ethynyl: C#CC(N)C(=O)NCCC=C | C#CC([NH3+])C(=O)NCCC=C | 936.6
methyl: C=CCCNC(=O)C(C)N | C=CCCNC(=O)C(C)[NH3+] | 944.0
cyclopropyl: C=CCCNC(=O)C(N)C1CC1 | C=CCCNC(=O)C([NH3+])C1CC1 | 953.2